Enthalpies of isomers of C21H37N (computed, isolated molecules, 298.15 K, from a machine-learned potential, ±4 kJ/mol)

| isomer | enthalpy above the lowest of these (kJ/mol) |
| --- | --- |
| C1CC[C@H]2CCCN[C@@H]2[C@H](C[C@H]2CC[C@@H]3CCC[C@H]3C2)CC1 | 19.6 |
| C1CC[C@H](CN[C@@]23CCCC[C@H]2CCC3)[C@H]2CCCC[C@@H]2C1 | 0.0 |
| C=C[C@H]1CCCC[C@]1(C)CCC[C@]12CCCC[C@@H]1CCNC2 | 49.0 |